Computed bond strengths (gas phase, 298.15 K, some bonds left out, ±2 kJ/mol)

C=CC(NC=CO)OC(F)(F)F

{"bond": "C-N", "radicals_formed": "C=C[CH]OC(F)(F)F + [NH]C=CO", "bond_dissociation_enthalpy_kj_per_mol": 211}
{"bond": "O-H", "radicals_formed": "C=CC(NC=C[O])OC(F)(F)F + [H] (hydrogen atom)", "bond_dissociation_enthalpy_kj_per_mol": 305}
{"bond": "N-H", "radicals_formed": "C=CC([N]C=CO)OC(F)(F)F + [H] (hydrogen atom)", "bond_dissociation_enthalpy_kj_per_mol": 328}
{"bond": "C-O", "radicals_formed": "C=C[CH]NC=CO + [O]C(F)(F)F", "bond_dissociation_enthalpy_kj_per_mol": 338}
{"bond": "C-H", "radicals_formed": "C=C[C](NC=CO)OC(F)(F)F + [H] (hydrogen atom)", "bond_dissociation_enthalpy_kj_per_mol": 350}
{"bond": "C-C", "radicals_formed": "[CH]=C (vinyl radical) + OC=CN[CH]OC(F)(F)F", "bond_dissociation_enthalpy_kj_per_mol": 412}
{"bond": "C-N", "radicals_formed": "C=CC([NH])OC(F)(F)F + [CH]=CO", "bond_dissociation_enthalpy_kj_per_mol": 427}
{"bond": "C-H", "radicals_formed": "C=CC(N[C]=CO)OC(F)(F)F + [H] (hydrogen atom)", "bond_dissociation_enthalpy_kj_per_mol": 457}
{"bond": "C-O", "radicals_formed": "[CH]=CNC(C=C)OC(F)(F)F + [OH] (hydroxyl radical)", "bond_dissociation_enthalpy_kj_per_mol": 460}
{"bond": "C-H", "radicals_formed": "C=[C]C(NC=CO)OC(F)(F)F + [H] (hydrogen atom)", "bond_dissociation_enthalpy_kj_per_mol": 464}
{"bond": "C-H", "radicals_formed": "[CH]=CC(NC=CO)OC(F)(F)F + [H] (hydrogen atom)", "bond_dissociation_enthalpy_kj_per_mol": 470}
{"bond": "C-H", "radicals_formed": "C=CC(NC=[C]O)OC(F)(F)F + [H] (hydrogen atom)", "bond_dissociation_enthalpy_kj_per_mol": 470}
{"bond": "C-F", "radicals_formed": "C=CC(NC=CO)O[C](F)F + [F] (fluorine atom)", "bond_dissociation_enthalpy_kj_per_mol": 535}

C=CC(NC=COC(F)(F)F)C(=O)OC

{"bond": "C-N", "radicals_formed": "C=C[CH]C(=O)OC + [NH]C=COC(F)(F)F", "bond_dissociation_enthalpy_kj_per_mol": 212}
{"bond": "C-O", "radicals_formed": "C=CC(NC=C[O])C(=O)OC + F[C](F)F", "bond_dissociation_enthalpy_kj_per_mol": 277}
{"bond": "C-C", "radicals_formed": "C=C[CH]NC=COC(F)(F)F + CO[C]=O", "bond_dissociation_enthalpy_kj_per_mol": 289}
{"bond": "C-H", "radicals_formed": "C=C[C](NC=COC(F)(F)F)C(=O)OC + [H] (hydrogen atom)", "bond_dissociation_enthalpy_kj_per_mol": 300}
{"bond": "C-C", "radicals_formed": "[CH]=C (vinyl radical) + COC(=O)[CH]NC=COC(F)(F)F", "bond_dissociation_enthalpy_kj_per_mol": 330}
{"bond": "N-H", "radicals_formed": "C=CC([N]C=COC(F)(F)F)C(=O)OC + [H] (hydrogen atom)", "bond_dissociation_enthalpy_kj_per_mol": 364}
{"bond": "C-H", "radicals_formed": "[CH2]OC(=O)C(C=C)NC=COC(F)(F)F + [H] (hydrogen atom)", "bond_dissociation_enthalpy_kj_per_mol": 417}
{"bond": "C-O", "radicals_formed": "C=CC([C]=O)NC=COC(F)(F)F + C[O] (methoxy radical)", "bond_dissociation_enthalpy_kj_per_mol": 420}
{"bond": "C-N", "radicals_formed": "C=CC([NH])C(=O)OC + [CH]=COC(F)(F)F", "bond_dissociation_enthalpy_kj_per_mol": 428}
{"bond": "C-H", "radicals_formed": "C=CC(N[C]=COC(F)(F)F)C(=O)OC + [H] (hydrogen atom)", "bond_dissociation_enthalpy_kj_per_mol": 452}
{"bond": "C-O", "radicals_formed": "[CH]=CNC(C=C)C(=O)OC + [O]C(F)(F)F", "bond_dissociation_enthalpy_kj_per_mol": 454}
{"bond": "C-H", "radicals_formed": "C=[C]C(NC=COC(F)(F)F)C(=O)OC + [H] (hydrogen atom)", "bond_dissociation_enthalpy_kj_per_mol": 462}
{"bond": "C-H", "radicals_formed": "[CH]=CC(NC=COC(F)(F)F)C(=O)OC + [H] (hydrogen atom)", "bond_dissociation_enthalpy_kj_per_mol": 466}
{"bond": "C-H", "radicals_formed": "C=CC(NC=[C]OC(F)(F)F)C(=O)OC + [H] (hydrogen atom)", "bond_dissociation_enthalpy_kj_per_mol": 474}
{"bond": "C-F", "radicals_formed": "C=CC(NC=CO[C](F)F)C(=O)OC + [F] (fluorine atom)", "bond_dissociation_enthalpy_kj_per_mol": 537}

C=CC(NC=COC(F)(F)F)SC

{"bond": "C-S", "radicals_formed": "C=C[CH]NC=COC(F)(F)F + C[S]", "bond_dissociation_enthalpy_kj_per_mol": 216}
{"bond": "C-N", "radicals_formed": "C=C[CH]SC + [NH]C=COC(F)(F)F", "bond_dissociation_enthalpy_kj_per_mol": 222}
{"bond": "C-O", "radicals_formed": "C=CC(NC=C[O])SC + F[C](F)F", "bond_dissociation_enthalpy_kj_per_mol": 276}
{"bond": "C-S", "radicals_formed": "C=CC([S])NC=COC(F)(F)F + [CH3] (methyl radical)", "bond_dissociation_enthalpy_kj_per_mol": 316}
{"bond": "C-H", "radicals_formed": "C=C[C](NC=COC(F)(F)F)SC + [H] (hydrogen atom)", "bond_dissociation_enthalpy_kj_per_mol": 327}
{"bond": "N-H", "radicals_formed": "C=CC([N]C=COC(F)(F)F)SC + [H] (hydrogen atom)", "bond_dissociation_enthalpy_kj_per_mol": 358}
{"bond": "C-C", "radicals_formed": "[CH]=C (vinyl radical) + CS[CH]NC=COC(F)(F)F", "bond_dissociation_enthalpy_kj_per_mol": 375}
{"bond": "C-H", "radicals_formed": "[CH2]SC(C=C)NC=COC(F)(F)F + [H] (hydrogen atom)", "bond_dissociation_enthalpy_kj_per_mol": 400}
{"bond": "C-N", "radicals_formed": "C=CC([NH])SC + [CH]=COC(F)(F)F", "bond_dissociation_enthalpy_kj_per_mol": 428}
{"bond": "C-H", "radicals_formed": "C=CC(N[C]=COC(F)(F)F)SC + [H] (hydrogen atom)", "bond_dissociation_enthalpy_kj_per_mol": 451}
{"bond": "C-H", "radicals_formed": "C=[C]C(NC=COC(F)(F)F)SC + [H] (hydrogen atom)", "bond_dissociation_enthalpy_kj_per_mol": 457}
{"bond": "C-O", "radicals_formed": "[CH]=CNC(C=C)SC + [O]C(F)(F)F", "bond_dissociation_enthalpy_kj_per_mol": 464}
{"bond": "C-H", "radicals_formed": "[CH]=CC(NC=COC(F)(F)F)SC + [H] (hydrogen atom)", "bond_dissociation_enthalpy_kj_per_mol": 467}
{"bond": "C-H", "radicals_formed": "C=CC(NC=[C]OC(F)(F)F)SC + [H] (hydrogen atom)", "bond_dissociation_enthalpy_kj_per_mol": 480}
{"bond": "C-F", "radicals_formed": "C=CC(NC=CO[C](F)F)SC + [F] (fluorine atom)", "bond_dissociation_enthalpy_kj_per_mol": 534}

C=CC(NC=COC)C(N)=O

{"bond": "C-O", "radicals_formed": "C=CC(NC=C[O])C(N)=O + [CH3] (methyl radical)", "bond_dissociation_enthalpy_kj_per_mol": 200}
{"bond": "C-N", "radicals_formed": "C=C[CH]C(N)=O + COC=C[NH]", "bond_dissociation_enthalpy_kj_per_mol": 209}
{"bond": "C-C", "radicals_formed": "C=C[CH]NC=COC + N[C]=O", "bond_dissociation_enthalpy_kj_per_mol": 286}
{"bond": "C-H", "radicals_formed": "C=C[C](NC=COC)C(N)=O + [H] (hydrogen atom)", "bond_dissociation_enthalpy_kj_per_mol": 317}
{"bond": "N-H", "radicals_formed": "C=CC([N]C=COC)C(N)=O + [H] (hydrogen atom)", "bond_dissociation_enthalpy_kj_per_mol": 336}
{"bond": "C-C", "radicals_formed": "[CH]=C (vinyl radical) + COC=CN[CH]C(N)=O", "bond_dissociation_enthalpy_kj_per_mol": 347}
{"bond": "C-H", "radicals_formed": "[CH2]OC=CNC(C=C)C(N)=O + [H] (hydrogen atom)", "bond_dissociation_enthalpy_kj_per_mol": 405}
{"bond": "C-N", "radicals_formed": "C=CC([NH])C(N)=O + [CH]=COC", "bond_dissociation_enthalpy_kj_per_mol": 411}
{"bond": "C-O", "radicals_formed": "[CH]=CNC(C=C)C(N)=O + C[O] (methoxy radical)", "bond_dissociation_enthalpy_kj_per_mol": 415}
{"bond": "C-N", "radicals_formed": "C=CC([C]=O)NC=COC + [NH2] (amino radical)", "bond_dissociation_enthalpy_kj_per_mol": 427}
{"bond": "C-H", "radicals_formed": "C=CC(N[C]=COC)C(N)=O + [H] (hydrogen atom)", "bond_dissociation_enthalpy_kj_per_mol": 453}
{"bond": "C-H", "radicals_formed": "C=[C]C(NC=COC)C(N)=O + [H] (hydrogen atom)", "bond_dissociation_enthalpy_kj_per_mol": 460}
{"bond": "C-H", "radicals_formed": "C=CC(NC=[C]OC)C(N)=O + [H] (hydrogen atom)", "bond_dissociation_enthalpy_kj_per_mol": 463}
{"bond": "C-H", "radicals_formed": "[CH]=CC(NC=COC)C(N)=O + [H] (hydrogen atom)", "bond_dissociation_enthalpy_kj_per_mol": 466}
{"bond": "N-H", "radicals_formed": "C=CC(NC=COC)C([NH])=O + [H] (hydrogen atom)", "bond_dissociation_enthalpy_kj_per_mol": 483}

C=CC(NC=CP(C)C)C(=C)C

{"bond": "C-N", "radicals_formed": "C=C[CH]C(=C)C + CP(C)C=C[NH]", "bond_dissociation_enthalpy_kj_per_mol": 199}
{"bond": "C-P", "radicals_formed": "C=CC(NC=C[P]C)C(=C)C + [CH3] (methyl radical)", "bond_dissociation_enthalpy_kj_per_mol": 285}
{"bond": "C-H", "radicals_formed": "C=C[C](NC=CP(C)C)C(=C)C + [H] (hydrogen atom)", "bond_dissociation_enthalpy_kj_per_mol": 309}
{"bond": "C-C", "radicals_formed": "C=C[CH]NC=CP(C)C + C=[C]C", "bond_dissociation_enthalpy_kj_per_mol": 318}
{"bond": "C-C", "radicals_formed": "[CH]=C (vinyl radical) + C=C(C)[CH]NC=CP(C)C", "bond_dissociation_enthalpy_kj_per_mol": 334}
{"bond": "N-H", "radicals_formed": "C=CC([N]C=CP(C)C)C(=C)C + [H] (hydrogen atom)", "bond_dissociation_enthalpy_kj_per_mol": 352}
{"bond": "C-H", "radicals_formed": "[CH2]C(=C)C(C=C)NC=CP(C)C + [H] (hydrogen atom)", "bond_dissociation_enthalpy_kj_per_mol": 369}
{"bond": "C-P", "radicals_formed": "[CH]=CNC(C=C)C(=C)C + C[P]C", "bond_dissociation_enthalpy_kj_per_mol": 371}
{"bond": "C-H", "radicals_formed": "[CH2]P(C)C=CNC(C=C)C(=C)C + [H] (hydrogen atom)", "bond_dissociation_enthalpy_kj_per_mol": 407}
{"bond": "C-C", "radicals_formed": "C=[C]C(C=C)NC=CP(C)C + [CH3] (methyl radical)", "bond_dissociation_enthalpy_kj_per_mol": 418}
{"bond": "C-N", "radicals_formed": "C=CC([NH])C(=C)C + [CH]=CP(C)C", "bond_dissociation_enthalpy_kj_per_mol": 425}
{"bond": "C-H", "radicals_formed": "C=CC(NC=[C]P(C)C)C(=C)C + [H] (hydrogen atom)", "bond_dissociation_enthalpy_kj_per_mol": 430}
{"bond": "C-H", "radicals_formed": "C=CC(N[C]=CP(C)C)C(=C)C + [H] (hydrogen atom)", "bond_dissociation_enthalpy_kj_per_mol": 443}
{"bond": "C-H", "radicals_formed": "C=[C]C(NC=CP(C)C)C(=C)C + [H] (hydrogen atom)", "bond_dissociation_enthalpy_kj_per_mol": 451}
{"bond": "C-H", "radicals_formed": "[CH]=CC(NC=CP(C)C)C(=C)C + [H] (hydrogen atom)", "bond_dissociation_enthalpy_kj_per_mol": 466}
{"bond": "C-H", "radicals_formed": "[CH]=C(C)C(C=C)NC=CP(C)C + [H] (hydrogen atom)", "bond_dissociation_enthalpy_kj_per_mol": 469}

C=CC(NC=CP(C)C)c1ccc(N)cc1

{"bond": "C-N", "radicals_formed": "C=C[CH]c1ccc(N)cc1 + CP(C)C=C[NH]", "bond_dissociation_enthalpy_kj_per_mol": 207}
{"bond": "C-P", "radicals_formed": "C=CC(NC=C[P]C)c1ccc(N)cc1 + [CH3] (methyl radical)", "bond_dissociation_enthalpy_kj_per_mol": 289}
{"bond": "C-H", "radicals_formed": "C=C[C](NC=CP(C)C)c1ccc(N)cc1 + [H] (hydrogen atom)", "bond_dissociation_enthalpy_kj_per_mol": 317}
{"bond": "C-C", "radicals_formed": "C=C[CH]NC=CP(C)C + Nc1cc[c]cc1", "bond_dissociation_enthalpy_kj_per_mol": 344}
{"bond": "C-C", "radicals_formed": "[CH]=C (vinyl radical) + CP(C)C=CN[CH]c1ccc(N)cc1", "bond_dissociation_enthalpy_kj_per_mol": 345}
{"bond": "N-H", "radicals_formed": "C=CC([N]C=CP(C)C)c1ccc(N)cc1 + [H] (hydrogen atom)", "bond_dissociation_enthalpy_kj_per_mol": 360}
{"bond": "C-P", "radicals_formed": "[CH]=CNC(C=C)c1ccc(N)cc1 + C[P]C", "bond_dissociation_enthalpy_kj_per_mol": 375}
{"bond": "N-H", "radicals_formed": "C=CC(NC=CP(C)C)c1ccc([NH])cc1 + [H] (hydrogen atom)", "bond_dissociation_enthalpy_kj_per_mol": 382}
{"bond": "C-H", "radicals_formed": "[CH2]P(C)C=CNC(C=C)c1ccc(N)cc1 + [H] (hydrogen atom)", "bond_dissociation_enthalpy_kj_per_mol": 407}
{"bond": "C-N", "radicals_formed": "C=CC([NH])c1ccc(N)cc1 + [CH]=CP(C)C", "bond_dissociation_enthalpy_kj_per_mol": 429}
{"bond": "C-H", "radicals_formed": "C=CC(NC=[C]P(C)C)c1ccc(N)cc1 + [H] (hydrogen atom)", "bond_dissociation_enthalpy_kj_per_mol": 432}
{"bond": "C-N", "radicals_formed": "C=CC(NC=CP(C)C)c1cc[c]cc1 + [NH2] (amino radical)", "bond_dissociation_enthalpy_kj_per_mol": 437}
{"bond": "C-H", "radicals_formed": "C=CC(N[C]=CP(C)C)c1ccc(N)cc1 + [H] (hydrogen atom)", "bond_dissociation_enthalpy_kj_per_mol": 451}
{"bond": "C-H", "radicals_formed": "C=[C]C(NC=CP(C)C)c1ccc(N)cc1 + [H] (hydrogen atom)", "bond_dissociation_enthalpy_kj_per_mol": 457}
{"bond": "C-H", "radicals_formed": "[CH]=CC(NC=CP(C)C)c1ccc(N)cc1 + [H] (hydrogen atom)", "bond_dissociation_enthalpy_kj_per_mol": 471}
{"bond": "C-H", "radicals_formed": "C=CC(NC=CP(C)C)c1c[c]c(N)cc1 + [H] (hydrogen atom)", "bond_dissociation_enthalpy_kj_per_mol": 473}
{"bond": "C-H", "radicals_formed": "C=CC(NC=CP(C)C)c1[c]cc(N)cc1 + [H] (hydrogen atom)", "bond_dissociation_enthalpy_kj_per_mol": 473}

C=CC(NC=CS(C)(=O)=O)B(O)O

{"bond": "C-N", "radicals_formed": "C=C[CH]B(O)O + CS(=O)(=O)C=C[NH]", "bond_dissociation_enthalpy_kj_per_mol": 260}
{"bond": "C-S", "radicals_formed": "C=CC(NC=C[S](=O)=O)B(O)O + [CH3] (methyl radical)", "bond_dissociation_enthalpy_kj_per_mol": 298}
{"bond": "C-H", "radicals_formed": "C=C[C](NC=CS(C)(=O)=O)B(O)O + [H] (hydrogen atom)", "bond_dissociation_enthalpy_kj_per_mol": 316}
{"bond": "C-C", "radicals_formed": "[CH]=C (vinyl radical) + CS(=O)(=O)C=CN[CH]B(O)O", "bond_dissociation_enthalpy_kj_per_mol": 348}
{"bond": "C-B", "radicals_formed": "C=C[CH]NC=CS(C)(=O)=O + O[B]O", "bond_dissociation_enthalpy_kj_per_mol": 350}
{"bond": "C-S", "radicals_formed": "[CH]=CNC(C=C)B(O)O + C[S](=O)=O", "bond_dissociation_enthalpy_kj_per_mol": 372}
{"bond": "N-H", "radicals_formed": "C=CC([N]C=CS(C)(=O)=O)B(O)O + [H] (hydrogen atom)", "bond_dissociation_enthalpy_kj_per_mol": 386}
{"bond": "C-H", "radicals_formed": "[CH2]S(=O)(=O)C=CNC(C=C)B(O)O + [H] (hydrogen atom)", "bond_dissociation_enthalpy_kj_per_mol": 432}
{"bond": "C-N", "radicals_formed": "C=CC([NH])B(O)O + [CH]=CS(C)(=O)=O", "bond_dissociation_enthalpy_kj_per_mol": 441}
{"bond": "C-H", "radicals_formed": "C=CC(N[C]=CS(C)(=O)=O)B(O)O + [H] (hydrogen atom)", "bond_dissociation_enthalpy_kj_per_mol": 445}
{"bond": "C-H", "radicals_formed": "C=[C]C(NC=CS(C)(=O)=O)B(O)O + [H] (hydrogen atom)", "bond_dissociation_enthalpy_kj_per_mol": 457}
{"bond": "C-H", "radicals_formed": "[CH]=CC(NC=CS(C)(=O)=O)B(O)O + [H] (hydrogen atom)", "bond_dissociation_enthalpy_kj_per_mol": 465}
{"bond": "C-H", "radicals_formed": "C=CC(NC=[C]S(C)(=O)=O)B(O)O + [H] (hydrogen atom)", "bond_dissociation_enthalpy_kj_per_mol": 474}
{"bond": "O-H", "radicals_formed": "C=CC(NC=CS(C)(=O)=O)B([O])O + [H] (hydrogen atom)", "bond_dissociation_enthalpy_kj_per_mol": 487}
{"bond": "B-O", "radicals_formed": "C=CC([B]O)NC=CS(C)(=O)=O + [OH] (hydroxyl radical)", "bond_dissociation_enthalpy_kj_per_mol": 633}

C=CC(NC=CS(C)=O)C(N)=O

{"bond": "C-S", "radicals_formed": "C=CC(NC=C[S]=O)C(N)=O + [CH3] (methyl radical)", "bond_dissociation_enthalpy_kj_per_mol": 212}
{"bond": "C-N", "radicals_formed": "C=C[CH]C(N)=O + CS(=O)C=C[NH]", "bond_dissociation_enthalpy_kj_per_mol": 257}
{"bond": "C-C", "radicals_formed": "C=C[CH]NC=CS(C)=O + N[C]=O", "bond_dissociation_enthalpy_kj_per_mol": 296}
{"bond": "C-S", "radicals_formed": "[CH]=CNC(C=C)C(N)=O + C[S]=O", "bond_dissociation_enthalpy_kj_per_mol": 303}
{"bond": "C-H", "radicals_formed": "C=C[C](NC=CS(C)=O)C(N)=O + [H] (hydrogen atom)", "bond_dissociation_enthalpy_kj_per_mol": 332}
{"bond": "C-C", "radicals_formed": "[CH]=C (vinyl radical) + CS(=O)C=CN[CH]C(N)=O", "bond_dissociation_enthalpy_kj_per_mol": 362}
{"bond": "N-H", "radicals_formed": "C=CC([N]C=CS(C)=O)C(N)=O + [H] (hydrogen atom)", "bond_dissociation_enthalpy_kj_per_mol": 386}
{"bond": "C-H", "radicals_formed": "[CH2]S(=O)C=CNC(C=C)C(N)=O + [H] (hydrogen atom)", "bond_dissociation_enthalpy_kj_per_mol": 443}
{"bond": "C-N", "radicals_formed": "C=CC([C]=O)NC=CS(C)=O + [NH2] (amino radical)", "bond_dissociation_enthalpy_kj_per_mol": 444}
{"bond": "C-N", "radicals_formed": "C=CC([NH])C(N)=O + [CH]=CS(C)=O", "bond_dissociation_enthalpy_kj_per_mol": 445}
{"bond": "C-H", "radicals_formed": "C=CC(N[C]=CS(C)=O)C(N)=O + [H] (hydrogen atom)", "bond_dissociation_enthalpy_kj_per_mol": 450}
{"bond": "C-H", "radicals_formed": "C=CC(NC=[C]S(C)=O)C(N)=O + [H] (hydrogen atom)", "bond_dissociation_enthalpy_kj_per_mol": 463}
{"bond": "C-H", "radicals_formed": "[CH]=CC(NC=CS(C)=O)C(N)=O + [H] (hydrogen atom)", "bond_dissociation_enthalpy_kj_per_mol": 475}
{"bond": "C-H", "radicals_formed": "C=[C]C(NC=CS(C)=O)C(N)=O + [H] (hydrogen atom)", "bond_dissociation_enthalpy_kj_per_mol": 475}
{"bond": "N-H", "radicals_formed": "C=CC(NC=CS(C)=O)C([NH])=O + [H] (hydrogen atom)", "bond_dissociation_enthalpy_kj_per_mol": 491}